Conformers, calculated (gas phase, atoms numbered as in the SMILES, hydrogens last, from a machine-learned potential, ±0.1 kcal/mol)

N#Cc1cocc1C(N)=O

{"conformer": "1", "shape": "C6-C7-C8-N9 -180°; C7-C8-N9-H13 -180°", "delta_e_kcal_per_mol": 0.00}
{"conformer": "2", "shape": "C6-C7-C8-N9 0°; C7-C8-N9-H13 -179°", "delta_e_kcal_per_mol": 4.27}

N#Cc1cocc1CO

{"conformer": "1", "shape": "C6-C7-C8-O9 0°; C7-C8-O9-H14 -180°", "delta_e_kcal_per_mol": 0.00}
{"conformer": "2", "shape": "C6-C7-C8-O9 111°; C7-C8-O9-H14 -58°", "delta_e_kcal_per_mol": 0.53}
{"conformer": "3", "shape": "C6-C7-C8-O9 111°; C7-C8-O9-H14 158°", "delta_e_kcal_per_mol": 0.77}